# Proton affinities (computed, gas phase, 298.15 K, ±1.9 kJ/mol)

## CSC(C)CCCN

ion formed,atom,proton affinity (kJ/mol)
CSC(C)CCC[NH3+],N,961
C[SH+]C(C)CCCN,S,893

## CSC(C)CCCO

ion formed,atom,proton affinity (kJ/mol)
C[SH+]C(C)CCCO,S,895

## CSC(C)CCCl

ion formed,atom,proton affinity (kJ/mol)
C[SH+]C(C)CCCl,S,855

## CSC(C)CCF

ion formed,atom,proton affinity (kJ/mol)
C[SH+]C(C)CCF,S,845